# Conformers, calculated (gas phase, atoms numbered as in the SMILES, hydrogens last, ±0.1 kcal/mol)

## CN(C)[C@@H]1[C@H](SB(O)O)C[C@H]1Cl

conformer: shape | ΔE (kcal/mol)
- 1: C1-N2-C4-C5 171°; C4-C5-S6-B7 -38°; C5-S6-B7-O8 -153°; S6-B7-O8-H21 -171°; S6-B7-O9-H22 12°; hydrogen bond O9-H···N2 1.70 Å | 0.00
- 2: C1-N2-C4-C5 -67°; C4-C5-S6-B7 -41°; C5-S6-B7-O8 -150°; S6-B7-O8-H21 10°; S6-B7-O9-H22 11°; hydrogen bond O9-H···N2 1.72 Å | 0.75
- 3: C1-N2-C4-C5 -70°; C4-C5-S6-B7 -175°; C5-S6-B7-O8 180°; S6-B7-O8-H21 0°; S6-B7-O9-H22 -180° | 2.79
- 4: C1-N2-C4-C5 162°; C4-C5-S6-B7 -47°; C5-S6-B7-O8 -34°; S6-B7-O8-H21 -179°; S6-B7-O9-H22 -11° | 5.09
- 5: C1-N2-C4-C5 -171°; C4-C5-S6-B7 65°; C5-S6-B7-O8 10°; S6-B7-O8-H21 -180°; S6-B7-O9-H22 4° | 7.59

## CC#CC[C@H](CO)[N+](=O)[O-]

- 1: C3-C4-C5-C6 -65°; C4-C5-C6-O7 -51°; C5-C6-O7-H19 -69°; C4-C5-N8-O9 -70°; hydrogen bond O7-H···O10 2.15 Å | 0.00
- 2: C3-C4-C5-C6 60°; C4-C5-C6-O7 173°; C5-C6-O7-H19 74°; C4-C5-N8-O9 -59°; hydrogen bond O7-H···O10 2.21 Å | 0.01
- 3: C3-C4-C5-C6 -63°; C4-C5-C6-O7 179°; C5-C6-O7-H19 75°; C4-C5-N8-O9 -68°; hydrogen bond O7-H···O10 2.24 Å | 0.14
- 4: C3-C4-C5-C6 -180°; C4-C5-C6-O7 -47°; C5-C6-O7-H19 -56°; C4-C5-N8-O9 66°; hydrogen bond O7-H···O9 2.13 Å | 0.42
- 5: C3-C4-C5-C6 -179°; C4-C5-C6-O7 -174°; C5-C6-O7-H19 80°; C4-C5-N8-O9 -102° | 1.32

## N#CC/C=C/CCF

- 1: C2-C3-C4-C5 2°; C4-C5-C6-C7 -114°; C5-C6-C7-F8 66° | 0.00
- 2: C2-C3-C4-C5 -123°; C4-C5-C6-C7 -122°; C5-C6-C7-F8 -63° | 0.52
- 3: C2-C3-C4-C5 -122°; C4-C5-C6-C7 120°; C5-C6-C7-F8 62° | 0.58
- 4: C2-C3-C4-C5 1°; C4-C5-C6-C7 0°; C5-C6-C7-F8 180° | 0.98
- 5: C2-C3-C4-C5 120°; C4-C5-C6-C7 4°; C5-C6-C7-F8 -67° | 1.16

## CC(=O)Nc1nnn(/C=C(\c2ncncn2)S(N)(=O)=O)n1

- 1: C1-C2-N4-C5 1°; C2-N4-C5-N6 -174°; N7-N8-C9-C10 171°; C9-C10-C11-N12 133°; C9-C10-S17-N18 -104° | 0.00
- 2: C1-C2-N4-C5 0°; C2-N4-C5-N6 8°; N7-N8-C9-C10 166°; C9-C10-C11-N12 -48°; C9-C10-S17-N18 -105° | 1.06
- 3: C1-C2-N4-C5 1°; C2-N4-C5-N6 177°; N7-N8-C9-C10 -1°; C9-C10-C11-N12 -88°; C9-C10-S17-N18 -117° | 2.45
- 4: C1-C2-N4-C5 0°; C2-N4-C5-N6 180°; N7-N8-C9-C10 6°; C9-C10-C11-N12 81°; C9-C10-S17-N18 -122° | 2.54